**Electron affinities of radicals, calculated (gas phase, 298.15 K, machine-learned potential, ±2 kJ/mol)**

radical: anion | electron affinity (kJ/mol)
[O]CC1=CC2CCC1C2: [O-]CC1=CC2CCC1C2 | 193